## Conformers (computed, gas phase, atoms numbered as in the SMILES, hydrogens last, ±0.1 kcal/mol)

### N[C@H]1C[C@H]2[C@@H](C(=O)O)CCNC[C@]2(N)C1

| conformer | shape | energy above the lowest (kcal/mol) |
| --- | --- | --- |
| 1 | H16-N1-C2-C3 172°; C4-C5-C6-O7 -118°; C5-C6-O8-H23 -7°; C12-C13-N14-H31 -30°; hydrogen bond O8-H···N14 1.75 Å; hydrogen bond N14-H···N1 2.14 Å | 0.00 |
| 2 | H16-N1-C2-C3 57°; C4-C5-C6-O7 -125°; C5-C6-O8-H23 -8°; C12-C13-N14-H31 -149°; hydrogen bond O8-H···N14 1.73 Å; hydrogen bond N14-H···N1 2.19 Å | 0.80 |
| 3 | H16-N1-C2-C3 -55°; C4-C5-C6-O7 18°; C5-C6-O8-H23 -178°; C12-C13-N14-H31 170°; hydrogen bond N14-H···O7 2.13 Å | 3.36 |
| 4 | H16-N1-C2-C3 -66°; C4-C5-C6-O7 84°; C5-C6-O8-H23 178°; C12-C13-N14-H31 -44°; hydrogen bond N14-H···O7 2.27 Å | 3.70 |

### CNC[Si](C)(C)[C@](NC)(OC)c1noc(F)n1

| conformer | shape | energy above the lowest (kcal/mol) |
| --- | --- | --- |
| 1 | C1-N2-C3-Si4 87°; N2-C3-Si4-C5 -166°; C3-Si4-C7-N8 -158°; Si4-C7-N8-C9 -68°; Si4-C7-O10-C11 -179° | 0.00 |
| 2 | C1-N2-C3-Si4 167°; N2-C3-Si4-C5 -78°; C3-Si4-C7-N8 30°; Si4-C7-N8-C9 64°; Si4-C7-O10-C11 -179°; hydrogen bond N8-H···N2 2.22 Å | 1.13 |
| 3 | C1-N2-C3-Si4 -98°; N2-C3-Si4-C5 54°; C3-Si4-C7-N8 44°; Si4-C7-N8-C9 -82°; Si4-C7-O10-C11 -171° | 1.84 |
| 4 | C1-N2-C3-Si4 -177°; N2-C3-Si4-C5 -168°; C3-Si4-C7-N8 149°; Si4-C7-N8-C9 59°; Si4-C7-O10-C11 -175°; hydrogen bond N2-H···N17 2.24 Å | 2.20 |
| 5 | C1-N2-C3-Si4 79°; N2-C3-Si4-C5 -68°; C3-Si4-C7-N8 -37°; Si4-C7-N8-C9 -67°; Si4-C7-O10-C11 -179° | 3.28 |

### N#C[C@H]1N[C@H]2CCC[C@]23CC[C@H]13

| conformer | shape | energy above the lowest (kcal/mol) |
| --- | --- | --- |
| 1 | differs in other angles | 0.00 |
| 2 | differs in other angles | 1.54 |
| 3 | differs in other angles | 3.26 |

### N#C[C@H]1N[C@H]2CCC[C@]23CC[C@@H]13

| conformer | shape | energy above the lowest (kcal/mol) |
| --- | --- | --- |
| 1 | differs in other angles | 0.00 |
| 2 | differs in other angles | 1.77 |

### O=CC[C@H](Cc1ccccc1)B(O)O

| conformer | shape | energy above the lowest (kcal/mol) |
| --- | --- | --- |
| 1 | O1-C2-C3-C4 -6°; C2-C3-C4-C5 177°; C3-C4-C5-C6 59°; C4-C5-C6-C7 72°; C3-C4-B12-O13 -140° | 0.00 |
| 2 | O1-C2-C3-C4 13°; C2-C3-C4-C5 74°; C3-C4-C5-C6 157°; C4-C5-C6-C7 107°; C3-C4-B12-O13 -51° | 3.32 |
| 3 | O1-C2-C3-C4 -6°; C2-C3-C4-C5 -67°; C3-C4-C5-C6 -60°; C4-C5-C6-C7 94°; C3-C4-B12-O13 172° | 3.67 |
| 4 | O1-C2-C3-C4 -2°; C2-C3-C4-C5 -176°; C3-C4-C5-C6 -62°; C4-C5-C6-C7 92°; C3-C4-B12-O13 -136° | 4.00 |
| 5 | O1-C2-C3-C4 -129°; C2-C3-C4-C5 -172°; C3-C4-C5-C6 62°; C4-C5-C6-C7 75°; C3-C4-B12-O13 -78° | 5.15 |

### CN(C)CC(=O)N(C)CCCO

| conformer | shape | energy above the lowest (kcal/mol) |
| --- | --- | --- |
| 1 | C1-N2-C4-C5 -174°; N2-C4-C5-O6 -118°; C4-C5-N7-C8 4°; C5-N7-C9-C10 -96°; N7-C9-C10-C11 63°; hydrogen bond O12-H···O6 1.90 Å | 0.00 |
| 2 | C1-N2-C4-C5 68°; N2-C4-C5-O6 -3°; C4-C5-N7-C8 2°; C5-N7-C9-C10 -99°; N7-C9-C10-C11 85°; hydrogen bond O12-H···O6 1.86 Å | 3.84 |
| 3 | C1-N2-C4-C5 -63°; N2-C4-C5-O6 110°; C4-C5-N7-C8 -4°; C5-N7-C9-C10 -79°; N7-C9-C10-C11 -56° | 3.85 |
| 4 | C1-N2-C4-C5 -178°; N2-C4-C5-O6 -118°; C4-C5-N7-C8 10°; C5-N7-C9-C10 -81°; N7-C9-C10-C11 -180° | 4.64 |
| 5 | C1-N2-C4-C5 -71°; N2-C4-C5-O6 0°; C4-C5-N7-C8 11°; C5-N7-C9-C10 -96°; N7-C9-C10-C11 81°; hydrogen bond O12-H···O6 1.94 Å | 4.68 |